## Geometry (computed, gas phase, Å, at the energy minimum)

31
C12H14F3NO
C 2.349 -1.223 0.618
C 0.346 -0.695 -0.624
C -2.771 2.348 0.466
C -2.448 0.156 1.644
H -1.848 -0.750 1.722
H -2.400 3.018 -0.309
H -3.480 -0.146 1.453
H -3.815 2.122 0.243
O -0.809 -3.062 -1.132
H -2.741 2.881 1.416
C 3.049 -0.268 -0.109
C -1.949 1.069 0.533
F 4.626 1.070 1.008
H -3.005 0.048 -1.057
C -1.108 -0.862 -0.870
H 2.854 -1.798 1.380
H -2.417 0.666 2.606
C 1.059 0.267 -1.341
C 4.491 0.010 0.197
H 2.960 1.210 -1.663
H 0.461 -2.193 0.906
H 0.562 0.850 -2.104
C 2.409 0.476 -1.094
F 5.086 -1.022 0.803
H -1.666 1.056 -1.601
H -0.910 1.338 0.746
C -1.985 0.356 -0.823
F 5.191 0.281 -0.910
N -1.699 -1.976 -1.099
C 1.004 -1.441 0.354
H -1.395 -3.787 -1.359
SMILES: CC(C)C/C(=N/O)c1ccc(C(F)(F)F)cc1

36
C11H23NSi
C 1.695 0.101 1.549
C -1.301 -1.659 0.129
H -1.830 -2.277 2.152
C -0.868 0.814 -2.572
H 3.649 0.271 0.630
C 2.280 -0.455 -0.877
H 3.103 -1.375 0.877
H 0.671 -1.309 -2.051
H -0.967 -2.697 0.053
C 0.466 -0.754 1.340
H 0.121 0.802 -3.031
Si -0.781 0.954 -0.702
H 1.461 1.151 1.388
C 0.183 2.510 -0.290
H 0.114 2.747 0.772
C -1.760 -1.350 1.577
H -2.536 1.396 0.992
H 2.100 0.554 -1.255
H 1.235 2.474 -0.567
H -0.579 -0.613 3.108
C -0.086 -0.730 -0.085
H -1.390 -0.093 -2.881
H -2.733 -0.863 1.606
H 0.784 -1.801 1.522
C -2.520 1.286 -0.091
H -1.414 1.666 -2.983
H 3.065 -0.883 -1.504
H -2.105 -1.525 -0.596
H -2.865 2.224 -0.533
C 0.998 -1.282 -1.011
N -0.723 -0.443 2.122
H -3.233 0.512 -0.374
H -0.276 3.336 -0.839
C 2.774 -0.378 0.571
H 2.057 0.003 2.575
H 1.209 -2.318 -0.719
SMILES: C[Si](C)(C)[C@@]12CCCC[C@H]1NCC2

21
C9H9FO2
C -1.037 0.663 0.959
H -1.135 3.442 -1.914
O -0.665 1.518 -1.288
C -0.180 -0.529 0.741
C -1.243 1.685 -0.064
C 1.910 -1.545 0.082
C 0.067 -2.936 0.817
H 1.534 0.567 0.080
H -0.319 -3.923 1.023
H -2.143 2.296 -0.071
O -0.384 1.947 1.035
C -0.284 2.759 -1.865
H 2.928 -1.478 -0.271
H 0.064 2.544 -2.870
C -0.698 -1.792 1.016
C 1.359 -2.786 0.352
F 2.112 -3.883 0.163
C 1.129 -0.414 0.277
H 0.517 3.222 -1.287
H -1.709 -1.888 1.390
H -1.823 0.530 1.695
SMILES: CO[C@@H]1O[C@@H]1c1ccc(F)cc1

21
C9H9FO2
C -0.706 -0.467 -0.639
C -0.350 -0.266 0.786
C 0.040 0.150 -1.728
C 0.954 -0.473 1.233
F 0.610 0.369 4.723
C 1.286 -0.260 2.565
H -0.349 0.630 -4.882
H -1.750 0.696 3.739
C -1.325 0.150 1.690
H 1.109 0.964 -3.922
H 0.915 0.762 -1.518
O 0.221 -1.227 -1.442
C -1.008 0.374 3.024
C 0.229 0.323 -4.018
H 1.701 -0.823 0.535
H -2.342 0.300 1.351
H 2.287 -0.423 2.934
C 0.296 0.163 3.434
H -1.746 -0.690 -0.849
O -0.618 0.461 -2.884
H 0.546 -0.713 -4.134
SMILES: CO[C@@H]1O[C@H]1c1ccc(F)cc1

38
C16H14N6OS
H -2.097 -2.316 0.845
C 0.595 -2.089 3.532
H 1.172 -2.752 4.151
C -1.231 3.091 -3.363
C 0.298 -0.611 -2.044
C -1.819 0.581 -0.673
C 0.962 1.644 1.449
N 2.062 -1.500 0.504
N 3.268 -3.179 1.361
H 1.114 -1.098 -2.560
C 1.331 -2.519 0.141
C -1.836 -1.276 1.038
C -0.197 0.633 -2.501
N -0.368 -2.444 2.714
C -1.277 1.236 -1.807
C 0.352 1.288 -3.630
C -1.780 2.478 -2.266
H -2.747 -0.764 1.355
N 0.801 -0.746 3.508
N -0.093 1.169 2.354
N 3.144 -1.918 1.201
H -1.623 4.039 -3.705
H 0.271 2.985 -4.913
H 1.467 -0.224 4.048
H -2.605 2.935 -1.736
H 0.912 1.187 0.458
C -0.254 -1.190 -0.941
H 1.933 1.406 1.878
H -1.000 1.435 1.998
S 1.988 -4.011 0.639
H -2.646 1.047 -0.150
C -0.154 2.491 -4.051
H 1.178 0.825 -4.154
O 0.192 -2.460 -0.537
C -1.325 -0.616 -0.216
H 0.880 2.725 1.360
C -0.795 -1.274 2.116
C -0.077 -0.209 2.600
SMILES: CNc1[nH]cnc1Cc1cc2ccccc2cc1Oc1nnns1

28
C13H14O
H -2.838 2.756 0.726
H 1.219 -1.118 0.093
C -0.499 1.380 3.463
H 0.386 1.299 -2.928
C 0.480 -0.716 -1.970
C -0.205 1.151 2.119
C 2.052 -3.823 -2.196
H -0.140 -2.554 -2.830
H 2.886 -1.993 -2.768
C 0.386 0.616 -2.090
H 0.673 0.581 1.853
O -0.867 1.488 -0.200
C 0.326 0.847 -0.606
H 0.167 0.987 4.218
C 1.977 -2.566 -2.628
H 1.189 1.362 -0.177
H -0.558 -1.114 -0.055
C 0.370 -0.708 -0.456
C -2.473 2.593 2.844
C -1.626 2.097 3.834
H -3.355 3.154 3.119
C -2.194 2.376 1.506
C -1.057 1.654 1.139
H -1.845 2.268 4.878
H 1.160 -4.416 -2.042
C 0.689 -1.848 -2.916
H 0.694 -1.461 -3.937
H 3.003 -4.292 -1.990
SMILES: C=CCC1=C[C@@H](Oc2ccccc2)C1